Bonds broken and formed (computed, gas phase, 298.15 K, bond dissociation enthalpies in kJ/mol, ±1.9 kJ/mol):

ClCC1=CCC1 + CCl → C + ClC(Cl)C1=CCC1; broken H-C in ClCC1=CCC1 350, C-Cl in CCl 350; formed H-C in C 438, C-Cl in ClC(Cl)C1=CCC1 273; ΔH 700 - 711 = -11 kJ/mol